Bond lengths and angles, calculated (isolated molecules, atoms numbered as in the SMILES, hydrogens last):

CS[C@H]1[C@H]2[C@@H](C3CC3)[C@@H]12

bond: length (Å)
- C1-S2: 1.800
- S2-C3: 1.796
- C3-C4: 1.494
- C4-C5: 1.497
- C5-C6: 1.508
- C6-C7: 1.505
- C7-C8: 1.503
- C5-C9: 1.495
- C9-C3: 1.486
- C9-C4: 1.512
- C8-C6: 1.497

angle: value (degrees)
- C1-S2-C3: 98.2
- S2-C3-C4: 125.3
- S2-C3-C9: 122.9
- C4-C3-C9: 61.0
- C3-C4-C5: 101.5
- C3-C4-C9: 59.3
- C5-C4-C9: 59.6
- C4-C5-C6: 124.7
- C4-C5-C9: 60.7
- C6-C5-C9: 125.3
- C5-C6-C7: 117.7
- C5-C6-C8: 119.5
- C7-C6-C8: 60.1
- C6-C7-C8: 59.7

CS[C@H]1[C@@H]2[C@@H](Oc3ccccc3)[C@H]12

bond: length (Å)
- C1-S2: 1.802
- S2-C3: 1.777
- C3-C4: 1.495
- C4-C5: 1.479
- C5-O6: 1.393
- O6-C7: 1.369
- C7:C8: 1.391
- C8:C9: 1.394
- C9:C10: 1.387
- C10:C11: 1.394
- C11:C12: 1.386
- C5-C13: 1.494
- C13-C3: 1.489
- C13-C4: 1.501
- C12:C7: 1.394

angle: value (degrees)
- C1-S2-C3: 98.7
- S2-C3-C4: 118.2
- S2-C3-C13: 116.1
- C4-C3-C13: 60.4
- C3-C4-C5: 98.1
- C3-C4-C13: 59.6
- C5-C4-C13: 60.2
- C4-C5-O6: 114.0
- C4-C5-C13: 60.6
- O6-C5-C13: 117.0
- C5-O6-C7: 116.3
- O6-C7-C8: 123.7
- O6-C7-C12: 115.8
- C8-C7-C12: 120.5

ClC[C@H]1[C@H]2[C@H](Oc3ccccc3)[C@@H]12

bond: length (Å)
- Cl1-C2: 1.789
- C2-C3: 1.504
- C3-C4: 1.492
- C4-C5: 1.481
- C5-O6: 1.395
- O6-C7: 1.370
- C7:C8: 1.393
- C8:C9: 1.386
- C9:C10: 1.394
- C10:C11: 1.387
- C11:C12: 1.394
- C5-C13: 1.492
- C13-C3: 1.486
- C13-C4: 1.517
- C12:C7: 1.391

angle: value (degrees)
- Cl1-C2-C3: 110.4
- C2-C3-C4: 121.7
- C2-C3-C13: 122.9
- C4-C3-C13: 61.2
- C3-C4-C5: 99.9
- C3-C4-C13: 59.2
- C5-C4-C13: 59.6
- C4-C5-O6: 113.1
- C4-C5-C13: 61.4
- O6-C5-C13: 116.3
- C5-O6-C7: 116.2
- O6-C7-C8: 115.8
- O6-C7-C12: 123.7
- C8-C7-C12: 120.5

FC(F)(F)[C@H]1[C@H]2[C@@H](Br)[C@H]21

bond: length (Å)
- F1-C2: 1.345
- C2-F3: 1.331
- C2-F4: 1.331
- C2-C5: 1.521
- C5-C6: 1.486
- C6-C7: 1.474
- C7-Br8: 1.941
- C7-C9: 1.473
- C9-C5: 1.486
- C9-C6: 1.528

angle: value (degrees)
- F1-C2-F3: 106.8
- F1-C2-F4: 106.8
- F1-C2-C5: 108.4
- F3-C2-F4: 108.3
- F3-C2-C5: 113.2
- F4-C2-C5: 113.1
- C2-C5-C6: 125.6
- C2-C5-C9: 125.6
- C6-C5-C9: 61.9
- C5-C6-C7: 102.1
- C5-C6-C9: 59.1
- C7-C6-C9: 58.8
- C6-C7-Br8: 125.9
- C6-C7-C9: 62.4

FC[C@H]1[C@H]2[C@@H](CCl)[C@@H]12

bond: length (Å)
- F1-C2: 1.392
- C2-C3: 1.510
- C3-C4: 1.498
- C4-C5: 1.491
- C5-C6: 1.509
- C6-Cl7: 1.790
- C5-C8: 1.495
- C8-C3: 1.492
- C8-C4: 1.505

angle: value (degrees)
- F1-C2-C3: 110.9
- C2-C3-C4: 125.5
- C2-C3-C8: 122.8
- C4-C3-C8: 60.5
- C3-C4-C5: 101.7
- C3-C4-C8: 59.6
- C5-C4-C8: 59.8
- C4-C5-C6: 122.5
- C4-C5-C8: 60.6
- C6-C5-C8: 126.5
- C5-C6-Cl7: 111.5
- C5-C8-C3: 101.8
- C5-C8-C4: 59.6
- C3-C8-C4: 60.0